Conformers of CCO[C@@H](CO)[C@@]1(C#Cc2c[nH]cn2)NCC[C@@H]1C(=O)OC (calculated, gas phase, atoms numbered as in the SMILES, hydrogens last, machine-learned potential, ±0.4 kJ/mol)

conformer: shape | ΔE (kJ/mol)
- 1: C1-C2-O3-C4 171°; C2-O3-C4-C5 56°; O3-C4-C5-O6 49°; C4-C5-O6-H31 52°; O3-C4-C7-C8 169°; hydrogen bond O6-H···N15 1.98 Å | 0.00
- 2: C1-C2-O3-C4 177°; C2-O3-C4-C5 106°; O3-C4-C5-O6 -68°; C4-C5-O6-H31 172°; O3-C4-C7-C8 179°; hydrogen bond N15-H···O3 2.29 Å | 6.69
- 3: C1-C2-O3-C4 85°; C2-O3-C4-C5 90°; O3-C4-C5-O6 -161°; C4-C5-O6-H31 -65°; O3-C4-C7-C8 -174°; hydrogen bond N15-H···O3 2.21 Å | 7.42
- 4: C1-C2-O3-C4 174°; C2-O3-C4-C5 117°; O3-C4-C5-O6 50°; C4-C5-O6-H31 -37°; O3-C4-C7-C8 58°; hydrogen bond O6-H···O3 2.24 Å | 7.90